Calculated positions (Å), displacements from the relaxed shape (Å), forces (eV/Å, ±0.009) and work on the way back, half of force times distance (eV), distorted molecules. Atoms in the order of the SMILES, hydrogens last

# Cc1ccc(CC(=O)OC[S@@](C)=O)cc1

{"atoms": ["C", "C", "C", "C", "C", "C", "C", "O", "O", "C", "S", "C", "O", "C", "C", "H", "H", "H", "H", "H", "H", "H", "H", "H", "H", "H", "H", "H", "H"],
 "positions": [[2.844, -1.973, -1.821], [1.472, -1.427, -1.546], [1.047, -0.23, -2.122], [-0.229, 0.266, -1.885], [-1.118, -0.426, -1.069], [-2.478, 0.141, -0.734], [-2.472, 0.609, 0.698], [-3.089, 0.127, 1.607], [-1.606, 1.645, 0.845], [-1.319, 2.025, 2.177], [-0.067, 0.926, 2.925], [1.202, 1.234, 1.694], [0.336, 1.636, 4.163], [-0.702, -1.625, -0.49], [0.577, -2.115, -0.725], [2.83, -2.632, -2.69], [3.213, -2.552, -0.976], [3.764, -0.931, -2.085], [1.727, 0.324, -2.758], [-0.533, 1.205, -2.329], [-2.702, 0.985, -1.384], [-3.26, -0.606, -0.832], [-0.894, 3.025, 2.155], [-2.197, 1.974, 2.814], [0.869, 0.86, 0.726], [2.084, 0.689, 2.023], [1.41, 2.301, 1.662], [-1.377, -2.168, 0.159], [0.886, -3.044, -0.263]],
 "displacements": [[0.0, 0.0, 0.0], [0.0, 0.0, 0.0], [0.0, 0.0, 0.0], [0.0, 0.0, 0.0], [0.0, 0.0, 0.0], [0.0, 0.0, 0.0], [0.0, 0.0, 0.0], [0.0, 0.0, 0.0], [0.0, 0.0, 0.0], [0.0, 0.0, 0.0], [0.0, 0.0, 0.0], [0.0, 0.0, 0.0], [0.0, 0.0, 0.0], [0.0, 0.0, 0.0], [0.0, 0.0, 0.0], [0.0, 0.0, 0.0], [0.0, 0.0, 0.0], [0.213, 0.241, -0.061], [0.0, 0.0, 0.0], [0.0, 0.0, 0.0], [0.0, 0.0, 0.0], [0.0, 0.0, 0.0], [0.0, 0.0, 0.0], [0.0, 0.0, 0.0], [0.0, 0.0, 0.0], [0.0, 0.0, 0.0], [0.0, 0.0, 0.0], [0.0, 0.0, 0.0], [0.0, 0.0, 0.0]],
 "forces": [[2.259, 2.699, -0.666], [0.207, 0.286, -0.099], [-0.019, 0.002, -0.028], [-0.015, -0.005, -0.014], [-0.019, -0.04, 0.039], [0.036, 0.021, -0.007], [-0.014, -0.018, 0.024], [-0.004, -0.002, -0.009], [0.012, 0.02, -0.025], [0.0, -0.031, -0.005], [0.014, 0.033, 0.026], [-0.011, -0.014, -0.003], [-0.01, -0.023, -0.029], [0.014, 0.037, -0.049], [0.059, -0.039, 0.011], [0.202, 0.24, -0.087], [0.201, 0.201, 0.001], [-2.901, -3.349, 0.832], [0.001, -0.019, 0.032], [0.005, 0.003, -0.004], [-0.002, -0.002, 0.001], [-0.014, -0.012, -0.002], [0.004, 0.016, 0.004], [-0.007, 0.001, 0.014], [0.003, 0.005, 0.005], [0.006, -0.005, 0.002], [0.001, 0.014, 0.0], [-0.001, -0.009, 0.012], [-0.004, -0.009, 0.019]],
 "work": [[0.0], [0.0], [0.0], [0.0], [0.0], [0.0], [0.0], [0.0], [0.0], [0.0], [0.0], [0.0], [0.0], [0.0], [0.0], [0.0], [0.0], [0.738], [0.0], [0.0], [0.0], [0.0], [0.0], [0.0], [0.0], [0.0], [0.0], [0.0], [0.0]]}

Sum of the work: 0.738 eV. Energy above the relaxed shape: 0.995 eV

# O=C(O)[C@@H](CCO)C(F)(F)F

{"atoms": ["O", "C", "O", "C", "C", "C", "O", "C", "F", "F", "F", "H", "H", "H", "H", "H", "H", "H"],
 "positions": [[1.443, -0.77, -1.349], [0.251, -0.739, -1.2], [-0.596, -1.579, -1.806], [-0.482, 0.263, -0.325], [0.403, 0.606, 0.908], [0.278, -0.549, 1.935], [0.65, -1.794, 1.369], [-0.755, 1.522, -1.128], [-1.38, 1.252, -2.277], [-1.539, 2.357, -0.436], [0.365, 2.182, -1.426], [-0.06, -2.171, -2.349], [-1.457, -0.151, -0.073], [-0.084, 1.486, 1.401], [1.35, 0.803, 0.639], [-0.741, -0.69, 2.297], [0.905, -0.304, 2.795], [1.533, -1.707, 1.001]],
 "displacements": [[0.0, 0.0, 0.0], [0.0, 0.0, 0.0], [0.0, 0.0, 0.0], [0.0, 0.0, 0.0], [0.082, 0.016, -0.023], [0.0, 0.0, 0.0], [0.0, 0.0, 0.0], [0.0, 0.0, 0.0], [0.0, 0.0, 0.0], [0.0, 0.0, 0.0], [0.0, 0.0, 0.0], [0.0, 0.0, 0.0], [0.0, 0.0, 0.0], [0.0, 0.0, 0.0], [0.0, 0.0, 0.0], [0.0, 0.0, 0.0], [0.0, 0.0, 0.0], [0.0, 0.0, 0.0]],
 "forces": [[0.042, -0.01, -0.001], [-0.134, 0.01, -0.072], [0.001, -0.009, -0.009], [0.858, 0.232, 0.018], [-5.542, -0.843, 1.739], [0.714, 0.41, -0.438], [-0.025, -0.1, 0.039], [0.002, -0.054, 0.004], [-0.029, 0.016, -0.037], [-0.004, 0.004, 0.003], [0.004, 0.002, -0.01], [0.007, -0.022, -0.014], [0.109, 0.039, 0.227], [0.703, -0.46, -0.406], [3.293, 0.658, -0.95], [0.013, 0.217, -0.193], [0.001, -0.075, 0.083], [-0.011, -0.018, 0.016]],
 "work": [[0.0], [0.0], [0.0], [0.0], [0.254], [0.0], [0.0], [0.0], [0.0], [0.0], [0.0], [0.0], [0.0], [0.0], [0.0], [0.0], [0.0], [0.0]]}

Sum of the work: 0.254 eV. Energy above the relaxed shape: 0.239 eV